# Conformers, calculated (gas phase, atoms numbered as in the SMILES, hydrogens last, machine-learned potential, ±0.004 eV)

## C=C[C@@H](CC#N)N/C=C/CO

| conformer | shape | energy above the lowest (eV) |
| --- | --- | --- |
| 1 | C1-C2-C3-C4 113°; C2-C3-C4-C5 -70°; C2-C3-N7-C8 157°; C3-N7-C8-C9 12°; C8-C9-C10-O11 -113° | 0.000 |
| 2 | C1-C2-C3-C4 113°; C2-C3-C4-C5 -71°; C2-C3-N7-C8 157°; C3-N7-C8-C9 11°; C8-C9-C10-O11 117° | 0.000 |
| 3 | C1-C2-C3-C4 -2°; C2-C3-C4-C5 -69°; C2-C3-N7-C8 166°; C3-N7-C8-C9 -13°; C8-C9-C10-O11 -118° | 0.015 |
| 4 | C1-C2-C3-C4 -134°; C2-C3-C4-C5 66°; C2-C3-N7-C8 167°; C3-N7-C8-C9 143°; C8-C9-C10-O11 -113° | 0.017 |
| 5 | C1-C2-C3-C4 113°; C2-C3-C4-C5 -70°; C2-C3-N7-C8 158°; C3-N7-C8-C9 10°; C8-C9-C10-O11 -112° | 0.041 |

## C=C[C@@H](CC#N)N/C=C\OC(F)(F)F

| conformer | shape | energy above the lowest (eV) |
| --- | --- | --- |
| 1 | C1-C2-C3-C4 115°; C2-C3-C4-C5 179°; C2-C3-N7-C8 62°; C3-N7-C8-C9 149°; C8-C9-O10-C11 176° | 0.000 |
| 2 | C1-C2-C3-C4 121°; C2-C3-C4-C5 63°; C2-C3-N7-C8 67°; C3-N7-C8-C9 -147°; C8-C9-O10-C11 -160° | 0.004 |
| 3 | C1-C2-C3-C4 -139°; C2-C3-C4-C5 65°; C2-C3-N7-C8 173°; C3-N7-C8-C9 -20°; C8-C9-O10-C11 -117° | 0.023 |
| 4 | C1-C2-C3-C4 115°; C2-C3-C4-C5 65°; C2-C3-N7-C8 63°; C3-N7-C8-C9 31°; C8-C9-O10-C11 -156° | 0.024 |
| 5 | C1-C2-C3-C4 111°; C2-C3-C4-C5 62°; C2-C3-N7-C8 170°; C3-N7-C8-C9 146°; C8-C9-O10-C11 162° | 0.042 |

## C=C[C@@H](CC#N)N/C=C\S

| conformer | shape | energy above the lowest (eV) |
| --- | --- | --- |
| 1 | C1-C2-C3-C4 120°; C2-C3-C4-C5 63°; C2-C3-N7-C8 68°; C3-N7-C8-C9 -152°; C8-C9-S10-H20 119° | 0.000 |
| 2 | C1-C2-C3-C4 114°; C2-C3-C4-C5 179°; C2-C3-N7-C8 57°; C3-N7-C8-C9 153°; C8-C9-S10-H20 78° | 0.002 |
| 3 | C1-C2-C3-C4 119°; C2-C3-C4-C5 -175°; C2-C3-N7-C8 71°; C3-N7-C8-C9 -152°; C8-C9-S10-H20 -81° | 0.032 |
| 4 | C1-C2-C3-C4 3°; C2-C3-C4-C5 68°; C2-C3-N7-C8 78°; C3-N7-C8-C9 -151°; C8-C9-S10-H20 -75° | 0.036 |
| 5 | C1-C2-C3-C4 111°; C2-C3-C4-C5 -68°; C2-C3-N7-C8 163°; C3-N7-C8-C9 -156°; C8-C9-S10-H20 -79° | 0.043 |

## C=C[C@@H](CC(=O)O)N/C=C\C

| conformer | shape | energy above the lowest (eV) |
| --- | --- | --- |
| 1 | C1-C2-C3-C4 117°; C2-C3-C4-C5 64°; C3-C4-C5-O6 13°; C4-C5-O7-H18 -178°; C2-C3-N8-C9 69°; hydrogen bond N8-H···O6 2.22 Å | 0.000 |
| 2 | C1-C2-C3-C4 -121°; C2-C3-C4-C5 64°; C3-C4-C5-O6 33°; C4-C5-O7-H18 -177°; C2-C3-N8-C9 71°; hydrogen bond N8-H···O6 2.16 Å | 0.005 |
| 3 | C1-C2-C3-C4 10°; C2-C3-C4-C5 62°; C3-C4-C5-O6 33°; C4-C5-O7-H18 -177°; C2-C3-N8-C9 162°; hydrogen bond N8-H···O6 2.24 Å | 0.014 |
| 4 | C1-C2-C3-C4 -2°; C2-C3-C4-C5 -72°; C3-C4-C5-O6 -40°; C4-C5-O7-H18 178°; C2-C3-N8-C9 166° | 0.054 |
| 5 | C1-C2-C3-C4 122°; C2-C3-C4-C5 -171°; C3-C4-C5-O6 143°; C4-C5-O7-H18 2°; C2-C3-N8-C9 70° | 0.058 |